Computed proton affinities (isolated molecules, 298.15 K, machine-learned potential, ±2 kJ/mol)

**OCc1ccc(F)nc1**

ion formed	atom	proton affinity (kJ/mol)
OCc1ccc(F)[nH+]c1	N	903.5
[OH2+]Cc1ccc(F)nc1	O	766.8

**OCc1ccc(O)cn1**

ion formed	atom	proton affinity (kJ/mol)
OCc1ccc(O)c[nH+]1	N	952.3
OCc1ccc([OH2+])cn1	O	721.8

**OCc1ccc(O)nc1**

ion formed	atom	proton affinity (kJ/mol)
OCc1ccc(O)[nH+]c1	N	928.9
Oc1ccc(C[OH2+])cn1	O	789.4
OCc1ccc([OH2+])nc1	O	745.3

**Oc1ccc(Br)cn1**

ion formed	atom	proton affinity (kJ/mol)
Oc1ccc(Br)c[nH+]1	N	892.4
[OH2+]c1ccc(Br)cn1	O	720.6

**Oc1ccc(Br)nc1**

ion formed	atom	proton affinity (kJ/mol)
Oc1ccc(Br)[nH+]c1	N	908.4
[OH2+]c1ccc(Br)nc1	O	701.7

**Oc1ccc(C2CC2)nc1**

ion formed	atom	proton affinity (kJ/mol)
Oc1ccc(C2CC2)[nH+]c1	N	954.9
[OH2+]c1ccc(C2CC2)nc1	O	740.6